Computed conformers (isolated molecules, atoms numbered as in the SMILES, hydrogens last, machine-learned potential, ±0.1 kcal/mol)

**CC#CCOC(=O)/C=C/c1ccc(C#N)cc1**

| conformer | shape | ΔE (kcal/mol) |
| --- | --- | --- |
| 1 | C3-C4-O5-C6 179°; C4-O5-C6-O7 0°; O5-C6-C8-C9 180°; C8-C9-C10-C11 -2° | 0.00 |
| 2 | C3-C4-O5-C6 179°; C4-O5-C6-O7 0°; O5-C6-C8-C9 180°; C8-C9-C10-C11 175° | 0.00 |
| 3 | C3-C4-O5-C6 81°; C4-O5-C6-O7 1°; O5-C6-C8-C9 -179°; C8-C9-C10-C11 -178° | 0.17 |
| 4 | C3-C4-O5-C6 80°; C4-O5-C6-O7 3°; O5-C6-C8-C9 178°; C8-C9-C10-C11 172° | 0.18 |
| 5 | C3-C4-O5-C6 -180°; C4-O5-C6-O7 0°; O5-C6-C8-C9 2°; C8-C9-C10-C11 -174° | 0.56 |

**CC#CCOC(=O)/C=C\c1ccc(C#N)cc1**

| conformer | shape | ΔE (kcal/mol) |
| --- | --- | --- |
| 1 | C3-C4-O5-C6 -155°; C4-O5-C6-O7 -7°; O5-C6-C8-C9 -33°; C8-C9-C10-C11 129° | 0.00 |
| 2 | C3-C4-O5-C6 103°; C4-O5-C6-O7 4°; O5-C6-C8-C9 56°; C8-C9-C10-C11 41° | 0.11 |
| 3 | C3-C4-O5-C6 -79°; C4-O5-C6-O7 -3°; O5-C6-C8-C9 -170°; C8-C9-C10-C11 37° | 0.42 |
| 4 | C3-C4-O5-C6 81°; C4-O5-C6-O7 3°; O5-C6-C8-C9 -178°; C8-C9-C10-C11 149° | 0.44 |
| 5 | C3-C4-O5-C6 -179°; C4-O5-C6-O7 -1°; O5-C6-C8-C9 -176°; C8-C9-C10-C11 145° | 0.48 |